## Isomers, calculated (isolated molecules, 298.15 K)

### C16H27NO3S2 (±0.9 kcal/mol)

isomer	enthalpy above the lowest of these (kcal/mol)
N[C@H]1CCO[C@@H]1SCC(=O)O[C@H]1CCC[C@H]2CSCCC[C@@H]21	0.0
C[C@H]1CO[C@H](CCO)[C@@H]1[C@@](C)(C(N)=O)[C@@]12CCS[C@@H]1CCS2	0.7
CS(=O)(=O)[C@H]1CCC[C@H]2SCN[C@@H](C(=O)CC3CCCC3)[C@@H]21	5.4
O[C@H]([C@H]1CC[C@]23OCC[C@@H]2CCNS[C@H]3C1)[C@@H]1CCSCO1	31.6

### C5H6O4 (±0.19 kcal/mol)

isomer	enthalpy above the lowest of these (kcal/mol)
COC(=O)[C@H]1O[C@@H]1C=O	0.0
COC(=O)[C@H]1O[C@H]1C=O	0.7

### C7H10N2O4 (±0.6 kcal/mol)

isomer	enthalpy above the lowest of these (kcal/mol)
NC(=O)N1CC[C@H](C(=O)O)CC1=O	0.0
CC(=O)N[C@H]1CC(=O)N(C(=O)O)C1	3.2
CC(=O)O[C@H]1CC(=O)N(C(N)=O)C1	3.4
CC(=O)N[C@H]1C[C@@H](C(N)=O)C(=O)O1	6.6
COC(=O)[C@H]1CC(=O)N(C(N)=O)C1	8.2
CC(=O)N[C@H]1C[C@@H](C(N)=O)OC1=O	13.0
CC(=O)NC(=O)CCC(=O)C(N)=O	14.1
COC(=O)N1C[C@H](C(N)=O)CC1=O	16.6
CC(=O)NN1C[C@H](C(=O)O)CC1=O	31.9
CC(=O)ON1C[C@H](C(N)=O)CC1=O	49.4
CC(=O)N1CC[C@H]([N+](=O)[O-])CC1=O	87.6
CC(=O)[C@H]1CCN([N+](=O)[O-])C(=O)C1	117.6

### C10H11F3O (±0.2 kcal/mol)

isomer	enthalpy above the lowest of these (kcal/mol)
C=C(C)/C=C/C=C/C=C\OC(F)(F)F	0.0
C=C(C)/C=C/C=C/C=C/OC(F)(F)F	0.5
C=C(C)/C=C/C=C\C=C/OC(F)(F)F	1.4
C=C(C)/C=C/C=C\C=C\OC(F)(F)F	1.7

### C14H11FO (±0.7 kcal/mol)

isomer	enthalpy above the lowest of these (kcal/mol)
O=C(Cc1ccccc1)c1cccc(F)c1	0.0
Fc1ccc(C=C=CCc2ccco2)cc1	50.9

### C4H8O2 (±0.3 kcal/mol)

isomer	enthalpy above the lowest of these (kcal/mol)
C[C@H](O)CC=O	0.0
C=CCC(O)O	6.3
COCC(C)=O	10.2
OC/C=C/CO	18.7
CO[C@H]1C[C@@H]1O	34.9
C=CCOOC	80.8

### C12H17N3O4S (±0.3 kcal/mol)

isomer	enthalpy above the lowest of these (kcal/mol)
O=S(=O)(Nc1cccc(NO)c1)[C@]12CCCN[C@H]1OC2	0.0
O=S(=O)(Nc1cccc(NO)c1)[C@]12CCCN[C@@H]1OC2	20.1

### C6H11N3O2 (±0.5 kcal/mol)

isomer	enthalpy above the lowest of these (kcal/mol)
NCN1C[C@H](C(N)=O)CC1=O	0.0
CC(=O)NN1C[C@H](N)CC1=O	24.1
CN(C)C[C@](O)(C#N)C(N)=O	29.7
CCO[C@H](C)Oc1ncn[nH]1	38.0
NC(=O)[C@]12N[C@H]1CC[C@H]2NO	61.7
CCOCNc1nonc1C	83.1
CCOC[C@H](C)c1nnon1	89.3
C=CN1CCN([N+](=O)[O-])CC1	116.7